Calculated forces (hartree/bohr, ±0.00018) and positions (bohr), distorted molecules. Atoms in the order of the SMILES, hydrogens last

**CCC(=O)/C=C\[C@H](O)Oc1ccccc1**

Energy above the relaxed shape: 0.0195 hartree

atom Fx Fy Fz x y z
C1 0.0115 -0.0224 -0.0572 5.989 -4.911 3.182
C2 -0.0190 -0.0115 -0.0526 6.074 -2.074 3.128
C3 -0.0003 -0.0302 0.0125 3.515 -0.843 3.235
O4 0.0054 0.0204 -0.0053 1.648 -2.204 3.537
C5 -0.0343 0.0319 -0.0148 3.569 1.909 3.158
C6 0.0168 -0.0120 -0.0004 1.587 3.398 2.396
C7 0.0078 -0.0190 0.0047 -1.024 2.583 1.520
O8 -0.0170 0.0257 -0.0102 -2.273 1.080 3.276
O9 0.0360 0.0050 0.0285 -0.698 1.358 -0.868
C10 -0.0252 -0.0041 -0.0261 -2.664 1.047 -2.374
C11 0.0166 0.0003 -0.0009 -5.162 1.500 -1.643
C12 -0.0242 -0.0104 -0.0326 -7.048 1.199 -3.374
C13 0.0103 0.0067 0.0024 -6.621 0.368 -5.874
C14 0.0035 -0.0010 0.0327 -4.115 -0.015 -6.605
C15 -0.0277 0.0063 -0.0011 -2.132 0.253 -4.844
H16 -0.0116 0.0069 0.0031 7.937 -5.691 3.018
H17 0.0122 0.0106 0.0318 4.976 -5.646 1.391
H18 -0.0110 -0.0015 0.0141 5.144 -5.745 4.798
H19 -0.0075 -0.0065 0.0116 7.068 -1.358 1.401
H20 0.0314 0.0238 0.0463 7.108 -1.425 4.612
H21 -0.0020 -0.0043 0.0005 5.350 2.853 3.554
H22 0.0052 -0.0032 0.0038 1.842 5.431 2.237
H23 -0.0084 0.0061 0.0009 -2.138 4.256 1.214
H24 0.0166 -0.0181 0.0033 -1.235 -0.339 3.624
H25 -0.0027 0.0024 0.0096 -5.586 2.047 0.245
H26 -0.0029 0.0011 0.0057 -8.985 1.554 -2.865
H27 0.0051 0.0036 0.0125 -8.125 0.081 -7.275
H28 0.0029 -0.0049 -0.0199 -3.653 -0.651 -8.434
H29 0.0126 -0.0016 -0.0028 -0.229 -0.092 -5.381

**CC[C@H](C)OP(=O)(O)O**

Energy above the relaxed shape: 0.0502 hartree

atom Fx Fy Fz x y z
C1 0.0955 0.0217 0.0156 1.270 3.665 -2.008
C2 0.0011 -0.0609 -0.0580 1.236 3.046 0.852
C3 -0.0501 0.0590 0.0080 -0.304 0.589 1.225
C4 0.0090 -0.0328 -0.0223 -0.622 0.008 4.007
O5 -0.0030 -0.0182 -0.0158 0.831 -1.421 -0.081
P6 0.0303 -0.0805 0.0434 -1.015 -3.398 -1.363
O7 0.0247 0.0223 -0.0213 -3.055 -4.524 0.214
O8 0.0271 0.0274 -0.0092 -1.856 -2.199 -3.864
O9 -0.0451 0.1641 -0.1037 1.122 -5.634 -2.227
H10 -0.0259 -0.0281 0.0024 2.662 5.376 -2.252
H11 -0.0452 0.0083 -0.0127 -0.386 4.233 -2.844
H12 -0.0105 0.0043 0.0091 2.194 2.174 -3.152
H13 0.0117 0.0074 0.0030 3.100 2.559 1.502
H14 -0.0182 0.0304 0.0286 0.469 4.549 1.816
H15 0.0223 -0.0108 0.0093 -2.246 1.036 0.368
H16 -0.0095 0.0251 0.0082 -1.442 1.460 5.082
H17 0.0016 -0.0070 0.0113 1.290 -0.325 4.649
H18 0.0076 -0.0015 0.0041 -1.842 -1.650 4.184
H19 -0.0289 -0.0138 -0.0115 -3.345 -2.868 -4.516
H20 0.0057 -0.1162 0.1118 1.213 -6.810 -1.132

**NC(=O)[C@H](Cl)CC[N+](=O)[O-]**

Energy above the relaxed shape: 0.0095 hartree

atom Fx Fy Fz x y z
N1 -0.0002 0.0002 0.0001 3.740 2.948 -3.105
C2 0.0006 -0.0014 0.0008 2.663 0.752 -2.413
O3 -0.0002 0.0003 -0.0002 3.540 -1.316 -2.895
C4 -0.0051 -0.0007 0.0028 0.173 0.858 -0.951
Cl5 -0.0002 0.0001 0.0003 -0.829 4.002 -0.181
C6 -0.0026 -0.0072 0.0148 0.396 -0.727 1.438
C7 -0.0224 0.0697 -0.0993 -2.045 -1.168 3.001
N8 0.0027 -0.0050 0.0146 -3.824 -2.682 1.338
O9 -0.0017 -0.0036 -0.0035 -3.822 -4.953 1.738
O10 0.0067 0.0018 0.0046 -5.100 -1.606 -0.264
H11 -0.0001 -0.0001 -0.0002 5.350 2.868 -4.103
H12 0.0000 0.0002 0.0001 2.947 4.615 -2.689
H13 0.0000 0.0001 -0.0002 -1.287 0.109 -2.191
H14 0.0012 0.0005 -0.0006 1.177 -2.555 0.899
H15 0.0016 0.0000 -0.0011 1.734 0.178 2.719
H16 0.0102 -0.0372 0.0601 -1.758 -2.101 4.614
H17 0.0096 -0.0176 0.0068 -3.037 0.694 3.187